Reaction enthalpies from bond strengths (computed, isolated molecules, 298.15 K, bond dissociation enthalpies in kJ/mol, ±2 kJ/mol):

CCC1CC(N)CCC1=O + hydrogen peroxide, OO -> ethanol, CCO + NC1CCC(=O)C(O)C1: ΔH -223 kJ/mol
  broken: C-C in CCC1CC(N)CCC1=O 336, O-O in hydrogen peroxide, OO 210
  formed: C-O in ethanol, CCO 393, C-O in NC1CCC(=O)C(O)C1 376

CCC1CCC(=O)C(C(C)(C)C)C1 + chlorine, ClCl -> CC(C)(C)C1CC(CCl)CCC1=O + chloromethane, CCl: ΔH -90 kJ/mol
  broken: C-C in CCC1CCC(=O)C(C(C)(C)C)C1 375, Cl-Cl in chlorine, ClCl 242
  formed: C-Cl in CC(C)(C)C1CC(CCl)CCC1=O 357, C-Cl in chloromethane, CCl 350